Bond dissociation enthalpy by substituent, calculated (gas phase, 298.15 K, ±0.5 kcal/mol)

substituent,molecule,product,bond dissociation enthalpy (kcal/mol)
dihydroxyboryl,C=C(C)c1cccc(B(O)O)c1,C=C(C)c1[c]c(B(O)O)ccc1 + [H],109.4
H,isopropenylbenzene (C=C(C)c1ccccc1),C=C(C)c1[c]cccc1 + [H],111.3
acetamido,C=C(C)c1cccc(NC(C)=O)c1,C=C(C)c1[c]c(NC(C)=O)ccc1 + [H],112.1
benzyl,C=C(C)c1cccc(Cc2ccccc2)c1,C=C(C)c1[c]c(Cc2ccccc2)ccc1 + [H],112.1
chloromethyl,C=C(C)c1cccc(CCl)c1,C=C(C)c1[c]c(CCl)ccc1 + [H],112.2
ethynyl,C#Cc1cccc(C(=C)C)c1,C#Cc1[c]c(C(=C)C)ccc1 + [H],113.0

substituent,molecule,product,bond dissociation enthalpy (kcal/mol)
methoxy,COc1csc(S)n1,COc1[c]sc(S)n1 + [H],117.0
methylthio,CSc1csc(S)n1,CSc1[c]sc(S)n1 + [H],117.1
hydroxy,Oc1csc(S)n1,Oc1[c]sc(S)n1 + [H],118.0
cyclopropyl,Sc1nc(C2CC2)cs1,Sc1nc(C2CC2)[c]s1 + [H],118.3
ethyl,CCc1csc(S)n1,CCc1[c]sc(S)n1 + [H],118.6
isopropyl,CC(C)c1csc(S)n1,CC(C)c1[c]sc(S)n1 + [H],118.6
aminomethyl,NCc1csc(S)n1,NCc1[c]sc(S)n1 + [H],118.6
bromo,Sc1nc(Br)cs1,Sc1nc(Br)[c]s1 + [H],120.1
trifluoromethyl,FC(F)(F)c1csc(S)n1,FC(F)(F)c1[c]sc(S)n1 + [H],120.2
acetyl,CC(=O)c1csc(S)n1,CC(=O)c1[c]sc(S)n1 + [H],120.2
carbamoyl,NC(=O)c1csc(S)n1,NC(=O)c1[c]sc(S)n1 + [H],120.7
methylsulfonyl,CS(=O)(=O)c1csc(S)n1,CS(=O)(=O)c1[c]sc(S)n1 + [H],121.2

substituent,molecule,product,bond dissociation enthalpy (kcal/mol)
trimethylsilyl,C[Si](C)(C)CC(=N)OCC=O,C[Si](C)(C)CC(=[N])OCC=O + [H],98.9
H,CC(=N)OCC=O,CC(=[N])OCC=O + [H],99.6
cyano,N#CCC(=N)OCC=O,[N]=C(CC#N)OCC=O + [H],100.2
oxiranyl,N=C(CC1CO1)OCC=O,[N]=C(CC1CO1)OCC=O + [H],100.3
2-thienyl,N=C(Cc1cccs1)OCC=O,[N]=C(Cc1cccs1)OCC=O + [H],101.2
nitro,N=C(C[N+](=O)[O-])OCC=O,[N]=C(C[N+](=O)[O-])OCC=O + [H],101.8